# Geometry, computed (gas phase, Å, at the energy minimum)

## FC(F)(F)O[C@@H](Br)CCOc1ccccc1, C10H10BrF3O2

26
FC(F)(F)O[C@@H](Br)CCOc1ccccc1
F 1.040 0.345 4.077
C 0.076 0.741 3.271
F -0.365 -0.316 2.586
F -0.943 1.186 4.001
O 0.587 1.689 2.455
C -0.324 2.293 1.560
Br -0.969 3.978 2.302
C 0.396 2.552 0.259
C 0.805 1.256 -0.410
O -0.385 0.523 -0.644
C -0.257 -0.726 -1.178
C 0.952 -1.282 -1.582
C 0.963 -2.569 -2.121
C -0.209 -3.295 -2.257
C -1.415 -2.726 -1.846
C -1.442 -1.450 -1.310
H -1.204 1.673 1.425
H 1.278 3.160 0.458
H -0.267 3.114 -0.396
H 1.314 1.469 -1.353
H 1.479 0.683 0.231
H 1.878 -0.737 -1.489
H 1.905 -2.997 -2.435
H -0.189 -4.290 -2.675
H -2.337 -3.280 -1.945
H -2.367 -0.995 -0.986

Rotational constants (GHz): 0.703, 0.197, 0.174

## COCCO/C=C/P(C)C, C7H15O2P

25
COCCO/C=C/P(C)C
C -4.545 0.936 1.474
O -3.208 0.538 1.283
C -2.867 0.515 -0.080
C -1.415 0.154 -0.216
O -0.639 1.271 0.187
C 0.698 1.109 0.150
C 1.392 0.025 -0.227
P 3.194 0.083 -0.188
C 3.557 -0.555 -1.875
C 3.539 -1.458 0.756
H -4.740 0.915 2.541
H -5.236 0.255 0.967
H -4.712 1.949 1.096
H -3.471 -0.230 -0.613
H -3.047 1.493 -0.541
H -1.184 -0.707 0.415
H -1.186 -0.095 -1.256
H 1.200 2.010 0.479
H 0.889 -0.878 -0.554
H 3.282 0.197 -2.613
H 4.626 -0.749 -1.967
H 3.012 -1.476 -2.085
H 3.266 -1.313 1.799
H 2.987 -2.311 0.358
H 4.606 -1.677 0.709

Rotational constants (GHz): 3.361, 0.335, 0.328